Geometry, calculated (isolated molecules, Å, at the energy minimum):

28
C8H16N2O2
H 1.6644 2.5621 -0.8262
H -2.1840 -2.3906 1.7057
H 0.5240 1.8810 -1.9606
O -1.1511 3.7135 -0.1816
C 0.2984 0.0547 -0.1706
C -0.2267 -2.1875 0.8053
C 0.2623 4.6989 -1.8299
H -0.5789 -3.9398 -0.3912
H -0.7029 1.7251 0.5073
C 1.2200 -2.5408 1.1439
N 0.1368 1.4064 0.0463
H -0.7367 -0.2760 1.5330
H -1.0719 -3.7176 2.0617
H 1.3269 -3.6216 1.2391
C -1.1471 -2.6394 1.9320
H -0.0132 -2.5389 -1.3170
H -0.8699 -2.1672 2.8765
O 1.0101 -0.3743 -1.0651
C -0.6513 -2.8573 -0.4977
H -0.4637 5.5051 -1.8251
H 1.5116 -2.0828 2.0897
N -0.4044 -0.7329 0.7012
H 1.8883 -2.1898 0.3615
C 0.6077 2.3162 -0.9601
H 0.4051 4.3234 -2.8424
C -0.1956 3.5958 -0.9184
H 1.2257 5.0747 -1.4841
H -1.6838 -2.6005 -0.7332
SMILES: CC(=O)CNC(=O)NC(C)(C)C

22
C6H10N2O4
H 0.6195 -4.6045 -0.2165
H 1.2684 -1.8552 -1.3550
H -2.5201 2.3491 -0.0849
C -1.4627 2.5122 -0.2951
O -0.1290 4.0326 1.0064
H 0.1201 1.8294 0.8576
C 0.6491 -1.8219 -0.4547
C 1.2629 -2.7309 0.5863
N 0.5327 -0.4884 0.0648
C -0.4472 0.3293 -0.4308
O 1.5168 -2.3255 1.6997
O -1.8815 4.8224 -0.1473
C -1.0636 3.8455 0.2713
N -0.6315 1.4886 0.2793
H -1.3631 2.5467 -1.3820
H 2.2550 -4.1481 -0.6611
C 1.5342 -4.1444 0.1565
H 1.9241 -4.7152 0.9928
H -1.5571 5.6424 0.2457
H 0.8051 -0.3988 1.0322
O -1.1042 0.0542 -1.4217
H -0.3278 -2.2195 -0.7435
SMILES: CC(=O)CNC(=O)NCC(=O)O

21
C5H11N3O2
C 0.8975 1.2131 -1.5036
O -0.0573 1.4735 1.4655
H -1.0113 1.8722 -0.7872
H -0.4437 -1.0071 -0.3479
O 1.7698 0.4166 -1.2475
C -0.5534 0.9443 -1.1240
C 1.1578 2.5119 -2.2139
C -0.2907 0.3184 1.1533
H 1.0748 3.3198 -1.4856
C -0.7825 -2.0134 1.8721
H -0.0284 -0.3963 2.9936
H -0.7384 -2.5131 2.8421
H 0.8682 -2.8925 1.0544
N -0.6994 -0.0575 -0.1035
H 0.4087 2.6907 -2.9854
N -0.1774 -0.7179 2.0542
H -0.5358 -3.6351 0.6488
H -1.8321 -1.9267 1.5807
H -1.0800 0.6236 -2.0253
N -0.0998 -2.7363 0.8051
H 2.1533 2.5119 -2.6457
SMILES: CC(=O)CNC(=O)NCN

17
C4H8N2O3
H -1.3876 0.0879 0.9590
H 2.9913 2.3081 -0.2552
C 0.0881 1.8850 -0.5587
C -1.2189 -2.6748 0.8410
N 1.2169 2.7017 -0.7524
H 1.0636 3.3000 -1.5528
H 1.2759 0.2777 -0.0960
H -1.7405 -2.3926 1.7558
H -1.3845 -0.3503 -0.7315
O 0.9921 -1.8455 0.5002
N 0.3411 0.6511 -0.0816
H -0.7268 -3.6313 0.9815
O 2.4189 1.9780 -0.9520
O -1.0235 2.3380 -0.7566
C -0.1989 -1.6259 0.4989
C -0.7413 -0.2585 0.1488
H -1.9660 -2.7485 0.0514
SMILES: CC(=O)CNC(=O)NO

28
C10H13N3O2
H 2.6054 1.2155 -0.4756
H -1.2579 -0.2650 -4.9047
C -0.2485 -1.4446 -2.4300
C 1.4546 -0.0902 -1.4412
H -2.8894 -0.0783 -4.2282
H -1.4890 1.2356 4.7547
N -0.7139 0.5977 4.6845
H -0.7113 -2.4215 -2.2752
O 1.9463 0.1506 -2.5313
H -2.1351 -1.6919 -4.3737
C -1.3460 -0.4573 -2.8005
C 1.8894 0.1552 2.1019
C -1.9621 -0.6376 -4.1594
C 1.2651 0.1991 3.3401
H 1.8029 -0.1121 4.2262
C 1.2140 0.5553 0.9523
H -1.7722 1.3297 2.3615
C -0.1078 0.9877 1.0590
O -1.6886 0.4168 -2.0364
H 0.4428 -1.5371 -3.2658
H 2.9100 -0.1923 2.0192
H -0.1009 0.6790 5.4783
C -0.7427 1.0035 2.2932
N 0.4915 -1.0595 -1.2617
H -0.6405 1.2993 0.1699
N 1.8812 0.5407 -0.3012
H -0.0358 -0.9988 -0.4066
C -0.0615 0.6206 3.4508
SMILES: CC(=O)CNC(=O)Nc1ccc(N)cc1